## Electron affinities of radicals (computed, gas phase, 298.15 K, ±2 kJ/mol)

radical: anion; electron affinity (kJ/mol)
CC[CH]C(=O)C=CCF: CC[CH-]C(=O)C=CCF; 202